Electron affinities of radicals, calculated (isolated molecules, 298.15 K, from a machine-learned potential, ±3 kJ/mol):

radical,anion,electron affinity (kJ/mol)
CC(=O)c1cccc(C=C[CH]C(N)=O)c1,CC(=O)c1cccc(C=C[CH-]C(N)=O)c1,197
[CH2]C(=O)c1cccc(C=CCC2CC2)c1,[CH2-]C(=O)c1cccc(C=CCC2CC2)c1,202
[CH2]C(=O)c1cccc(C=CCC=O)c1,[CH2-]C(=O)c1cccc(C=CCC=O)c1,218
CC(=O)c1cccc(C=C[CH]C=O)c1,CC(=O)c1cccc(C=C[CH-]C=O)c1,222
[CH2]C(=O)c1cccc(C=CCC(N)=O)c1,[CH2-]C(=O)c1cccc(C=CCC(N)=O)c1,264
CC(=O)c1cccc(C=CCC([NH])=O)c1,CC(=O)c1cccc(C=CCC([NH-])=O)c1,328